## Conformers of CN(C)c1ccc(O)s1, computed (gas phase, atoms numbered as in the SMILES, hydrogens last, ±0.004 eV)

| conformer | shape | ΔE (eV) |
| --- | --- | --- |
| 1 | C1-N2-C4-C5 -137°; C6-C7-O8-H18 1° | 0.000 |
| 2 | C1-N2-C4-C5 -139°; C6-C7-O8-H18 -128° | 0.001 |